Computed bonds broken and formed (isolated molecules, 298.15 K, bond dissociation enthalpies in kJ/mol, ±2 kJ/mol):

CC(=O)C(C)(C)C + hydrogen bromide, Br → CC(=O)Br + isobutane, CC(C)C
Broken: C-C in CC(=O)C(C)(C)C 332.4, Br-H in hydrogen bromide, Br 364.7
Formed: C-Br in CC(=O)Br 290.0, C-H in isobutane, CC(C)C 404.9
ΔH = 697.1 - 694.9 = 2.2 kJ/mol

O=Cc1cccc(S(=O)(=O)NCO)c1 + chlorine, ClCl → hydrogen chloride, Cl + O=Cc1cc(Cl)cc(S(=O)(=O)NCO)c1
Broken: H-C in O=Cc1cccc(S(=O)(=O)NCO)c1 475.1, Cl-Cl in chlorine, ClCl 242.0
Formed: H-Cl in hydrogen chloride, Cl 431.1, C-Cl in O=Cc1cc(Cl)cc(S(=O)(=O)NCO)c1 400.5
ΔH = 717.1 - 831.6 = -114.5 kJ/mol